# Tautomeric equilibria (computed, isolated molecules, 298.15 K, ±1.4 to 3 kJ/mol)

tautomer A: tautomer B; ΔH (A to B) (kJ/mol); ΔG (A to B) (kJ/mol); B at equilibrium (%)
C=C(O)Nc1cccc(CN)c1CC: CCc1c(CN)cccc1NC(C)=O; -101; -102; >99
CCc1c(CN)cccc1N=C(C)O: CCc1c(CN)cccc1NC(C)=O; -37; -38; >99
Oc1n[nH]c(Br)n1: Oc1nc(Br)n[nH]1; -4; -4; 83
Oc1nnc(Br)[nH]1: Oc1nc(Br)n[nH]1; -29; -28; >99
O=c1[nH]nc(Br)[nH]1: Oc1nc(Br)n[nH]1; 23; 25; <1
O=c1nc(Br)[nH][nH]1: Oc1nc(Br)n[nH]1; -34; -34; >99
C#Cc1cccc(C(O)=NCc2ccccc2)c1: C#Cc1cccc(C(=O)NCc2ccccc2)c1; -56; -57; >99